# Acidities (computed, isolated molecules, 298.15 K, ±0.6 kcal/mol)

## CC(=O)Oc1ccncc1N(C)C

ion formed	atom	deprotonation enthalpy (kcal/mol)
[CH2-]C(=O)Oc1ccncc1N(C)C	C	355.8

## CC(=O)Oc1ccncc1OC(C)=O

ion formed	atom	deprotonation enthalpy (kcal/mol)
[CH2-]C(=O)Oc1ccncc1OC(C)=O	C	352.4
[CH2-]C(=O)Oc1cnccc1OC(C)=O	C	353.9

## CC(=O)Oc1ccncc1S(C)(=O)=O

ion formed	atom	deprotonation enthalpy (kcal/mol)
[CH2-]C(=O)Oc1ccncc1S(C)(=O)=O	C	346.2
[CH2-]S(=O)(=O)c1cnccc1OC(C)=O	C	355.4

## CC(=O)Oc1cnccc1-c1ccccc1

ion formed	atom	deprotonation enthalpy (kcal/mol)
[CH2-]C(=O)Oc1cnccc1-c1ccccc1	C	358.1

## CC(=O)Oc1cnccc1Br

ion formed	atom	deprotonation enthalpy (kcal/mol)
[CH2-]C(=O)Oc1cnccc1Br	C	358.0

## CC(=O)Oc1cnccc1C

ion formed	atom	deprotonation enthalpy (kcal/mol)
[CH2-]C(=O)Oc1cnccc1C	C	359.6

## CC(=O)Oc1cnccc1C#N

ion formed	atom	deprotonation enthalpy (kcal/mol)
[CH2-]C(=O)Oc1cnccc1C#N	C	350.2

## CC(=O)Oc1cnccc1C(=O)O

ion formed	atom	deprotonation enthalpy (kcal/mol)
CC(=O)Oc1cnccc1C(=O)[O-]	O	328.7
[CH2-]C(=O)Oc1cnccc1C(=O)O	C	340.5